# Calculated reaction enthalpies from bond strengths (isolated molecules, 298.15 K, bond dissociation enthalpies in kcal/mol, from a machine-learned potential, ±0.5 kcal/mol)

C#Cc1cnsn1 + Cl -> C#Cc1nsnc1Cl + [H][H]
Broken: C-H in C#Cc1cnsn1 114.1, Cl-H in Cl 103.0
Formed: C-Cl in C#Cc1nsnc1Cl 95.8, H-H in [H][H] 104.1
ΔH = 217.1 - 199.9 = 17.2 kcal/mol

CC(=O)NCC=CCO + N -> CC(N)=O + NCC=CCO
Broken: C-N in CC(=O)NCC=CCO 98.6, N-H in N 107.2
Formed: C-N in CC(N)=O 98.0, N-H in NCC=CCO 100.3
ΔH = 205.8 - 198.3 = 7.5 kcal/mol